Enthalpies of isomers of C11H11F3N2O (calculated, gas phase, 298.15 K, machine-learned potential, ±1.1 kJ/mol)

isomer,enthalpy above the lowest of these (kJ/mol)
NC[C@@H]1C(=O)N[C@H]1c1ccc(C(F)(F)F)cc1,0.0
NC[C@@H]1C(=O)N[C@@H]1c1ccc(C(F)(F)F)cc1,6.8